# Computed conformers (isolated molecules, atoms numbered as in the SMILES, hydrogens last, from a machine-learned potential, ±0.4 kJ/mol)

## Nc1ccc(C/C(O)=C/c2ccncc2)cc1

conformer: shape | ΔE (kJ/mol)
1: H18-N1-C2-C3 26°; C4-C5-C6-C7 116°; C5-C6-C7-O8 -49°; C6-C7-O8-H24 16°; C7-C9-C10-C11 177° | 0.0
2: H18-N1-C2-C3 27°; C4-C5-C6-C7 92°; C5-C6-C7-O8 180°; C6-C7-O8-H24 172°; C7-C9-C10-C11 143° | 2.3
3: H18-N1-C2-C3 -156°; C4-C5-C6-C7 89°; C5-C6-C7-O8 180°; C6-C7-O8-H24 -1°; C7-C9-C10-C11 -179° | 6.0
4: H18-N1-C2-C3 -157°; C4-C5-C6-C7 -95°; C5-C6-C7-O8 -69°; C6-C7-O8-H24 169°; C7-C9-C10-C11 -39° | 6.0

## NC(=O)CN(C=O)CC(F)F

1: H12-N1-C2-O3 -168°; N1-C2-C4-N5 -79°; C2-C4-N5-C6 84°; C4-N5-C6-O7 -1°; C4-N5-C8-C9 76°; hydrogen bond N1-H···O7 2.09 Å | 0.0
2: H12-N1-C2-O3 -170°; N1-C2-C4-N5 -78°; C2-C4-N5-C6 86°; C4-N5-C6-O7 -1°; C4-N5-C8-C9 -83°; hydrogen bond N1-H···O7 2.12 Å | 6.6
3: H12-N1-C2-O3 7°; N1-C2-C4-N5 80°; C2-C4-N5-C6 -86°; C4-N5-C6-O7 0°; C4-N5-C8-C9 89°; hydrogen bond N1-H···O7 2.14 Å | 6.9
4: H12-N1-C2-O3 168°; N1-C2-C4-N5 81°; C2-C4-N5-C6 -84°; C4-N5-C6-O7 -2°; C4-N5-C8-C9 86°; hydrogen bond N1-H···O7 2.14 Å | 8.0

## CC(=O)NCC[C@@H](O)CS

1: C1-C2-N4-C5 -180°; C2-N4-C5-C6 -143°; N4-C5-C6-C7 -71°; C5-C6-C7-O8 62°; C6-C7-O8-H20 171°; hydrogen bond N4-H···O8 2.09 Å | 0.0
2: C1-C2-N4-C5 -179°; C2-N4-C5-C6 94°; N4-C5-C6-C7 -63°; C5-C6-C7-O8 169°; C6-C7-O8-H20 175° | 0.8
3: C1-C2-N4-C5 174°; C2-N4-C5-C6 98°; N4-C5-C6-C7 -68°; C5-C6-C7-O8 -44°; C6-C7-O8-H20 70°; hydrogen bond O8-H···O3 1.90 Å | 2.2
4: C1-C2-N4-C5 -178°; C2-N4-C5-C6 76°; N4-C5-C6-C7 55°; C5-C6-C7-O8 53°; C6-C7-O8-H20 -180° | 4.7
5: C1-C2-N4-C5 179°; C2-N4-C5-C6 -76°; N4-C5-C6-C7 180°; C5-C6-C7-O8 63°; C6-C7-O8-H20 -177° | 6.9